## Conformers (computed, gas phase, atoms numbered as in the SMILES, hydrogens last, from a machine-learned potential, ±0.4 kJ/mol)

### BrC1=C[C@@H](C2CC2)C1

conformer: shape; energy above the lowest (kJ/mol)
- 1: C3-C4-C5-C6 -42°; 0.00
- 2: C3-C4-C5-C6 -164°; 0.14
- 3: C3-C4-C5-C6 69°; 2.98

### CC#C[C@@H]1N[C@@H]1C1CCC1

- 1: N5-C6-C7-C8 -167°; 0.00
- 2: N5-C6-C7-C8 88°; 3.65
- 3: N5-C6-C7-C8 80°; 4.46
- 4: N5-C6-C7-C8 87°; 7.84
- 5: N5-C6-C7-C8 -27°; 8.08

### CC#C[C@@H]1N[C@H]1C1CCC1

- 1: N5-C6-C7-C8 37°; 0.00
- 2: N5-C6-C7-C8 -89°; 3.00
- 3: N5-C6-C7-C8 24°; 4.40
- 4: N5-C6-C7-C8 -93°; 5.89
- 5: N5-C6-C7-C8 150°; 6.20

### CC/C=C(/C1CC1)P(C)C

conformer: shape | energy above the lowest (kJ/mol)
- 1: C1-C2-C3-C4 121°; C3-C4-C5-C6 20°; C3-C4-P8-C9 -150° | 0.00
- 2: C1-C2-C3-C4 126°; C3-C4-C5-C6 -24°; C3-C4-P8-C9 -160° | 1.51
- 3: C1-C2-C3-C4 117°; C3-C4-C5-C6 98°; C3-C4-P8-C9 51° | 18.56

### CCO[C@@H]1CCC[C@@H](CN)C1

- 1: C1-C2-O3-C4 -168°; C2-O3-C4-C5 -66°; C7-C8-C9-N10 -63°; C8-C9-N10-H27 -67°; O3 on C4 axial; C9 on C8 equatorial | 0.00
- 2: C1-C2-O3-C4 174°; C2-O3-C4-C5 -169°; C7-C8-C9-N10 -63°; C8-C9-N10-H27 -172°; O3 on C4 axial; C9 on C8 equatorial | 0.54
- 3: C1-C2-O3-C4 -170°; C2-O3-C4-C5 -69°; C7-C8-C9-N10 61°; C8-C9-N10-H27 -76°; O3 on C4 axial; C9 on C8 equatorial | 1.02
- 4: C1-C2-O3-C4 86°; C2-O3-C4-C5 -155°; C7-C8-C9-N10 -174°; C8-C9-N10-H27 -176°; O3 on C4 axial; C9 on C8 equatorial | 4.66
- 5: C1-C2-O3-C4 178°; C2-O3-C4-C5 -163°; C7-C8-C9-N10 -177°; C8-C9-N10-H27 -178°; O3 on C4 equatorial; C9 on C8 axial | 5.67

### CP(C)[C@@]1([Si](C)(C)C)CCC[C@@H]2OCCC[C@H]21

- 1: C1-P2-C4-Si5 -75°; P2-C4-Si5-C6 56°; P2 on C4 axial; Si5 on C4 equatorial; O13 on C12 equatorial; C16 on C17 equatorial; C11 on C12 equatorial; C4 on C17 equatorial | 0.00
- 2: C1-P2-C4-Si5 -77°; P2-C4-Si5-C6 -170°; P2 on C4 axial; Si5 on C4 equatorial; O13 on C12 equatorial; C16 on C17 equatorial; C11 on C12 equatorial; C4 on C17 equatorial | 3.25
- 3: C1-P2-C4-Si5 -69°; P2-C4-Si5-C6 -75° | 17.43
- 4: C1-P2-C4-Si5 178°; P2-C4-Si5-C6 -69° | 18.16